Geometry and vibrations (computed, isolated molecules, Å, at the energy minimum):

C[S@](=O)/C=N\CC=O, C4H7NO2S:

Harmonic vibrations (cm^-1): 78, 111, 137, 156, 205, 232, 276, 310, 344, 470, 545, 668, 696, 726, 795, 837, 894, 959, 989, 1047, 1090, 1124, 1263, 1326, 1343, 1354, 1410, 1456, 1468, 1476, 1688, 1787, 2953, 3047, 3050, 3081, 3093, 3152, 3178
Zero-point energy: 69.8 kcal/mol
Entropy at 298.15 K (vibrations below 60 cm^-1 counted as 60): 389.9 J/(mol K)
Rotational constants (GHz): 2.608, 1.455, 1.318

15
C[S@](=O)/C=N\CC=O C4H7NO2S
H 0.5494 -1.2984 1.6430
C 0.5427 1.1873 0.5957
N -0.1078 0.7304 1.5749
C -0.3524 -0.6896 1.7291
O -1.7706 -0.6149 -0.2182
H 0.9221 0.4295 -2.9412
H -1.6141 -2.2839 0.8909
H -0.5345 0.4278 -1.8895
O 1.3838 -1.1415 -0.5120
C 0.4610 0.8337 -2.0438
H 0.4461 1.9215 -2.0914
H -0.7857 -0.8596 2.7161
H 0.6734 2.2667 0.5058
S 1.5110 0.3254 -0.6724
C -1.3244 -1.2346 0.7129

CC(=O)OCSSCc1ccco1, C8H10O3S2:

Harmonic vibrations (cm^-1): 24, 41, 47, 64, 72, 78, 103, 127, 182, 220, 324, 331, 360, 374, 467, 527, 602, 609, 622, 661, 715, 716, 722, 754, 823, 831, 870, 882, 901, 956, 965, 1009, 1030, 1065, 1071, 1098, 1148, 1186, 1235, 1256, 1272, 1292, 1296, 1350, 1409, 1426, 1447, 1451, 1481, 1488, 1545, 1637, 1806, 3065, 3066, 3088, 3137, 3144, 3179, 3182, 3260, 3270, 3292
Zero-point energy: 108.2 kcal/mol
Entropy at 298.15 K (vibrations below 60 cm^-1 counted as 60): 507.4 J/(mol K)
Rotational constants (GHz): 1.024, 0.378, 0.327

23
CC(=O)OCSSCc1ccco1 C8H10O3S2
C -2.0750 -0.5217 -1.3172
H -3.5331 0.0660 1.4456
C 0.8260 0.4801 0.1834
H 4.5710 0.4153 2.5769
C 3.6878 -0.1777 2.3690
O -2.5679 -0.9044 -0.1056
H 3.0902 -0.3135 3.2659
H -3.2671 2.2886 -0.1198
H -0.1965 0.2254 0.4379
S 0.2664 -1.9986 -1.4066
H -1.9747 1.3749 -2.3683
O 3.2758 1.3494 0.5537
C -2.9416 1.2858 -0.3302
C -1.3674 -1.5440 -2.1078
C -2.2752 0.8090 -1.5046
H 3.9890 -1.1623 2.0143
C -3.0892 0.2085 0.4780
C 2.8849 0.4867 1.2945
O 1.6335 -0.0269 1.2384
H -1.9194 -2.4843 -2.1307
H 0.9562 1.5561 0.0878
S 1.2484 -0.2224 -1.4297
H -1.2221 -1.1901 -3.1249

CN(C)[C@H]1C[C@H](O)CCC1=O, C8H15NO2:

Harmonic vibrations (cm^-1): 69, 89, 104, 158, 209, 245, 247, 272, 325, 341, 352, 357, 416, 447, 477, 499, 531, 625, 747, 771, 814, 857, 930, 957, 981, 1019, 1052, 1070, 1094, 1101, 1114, 1125, 1138, 1185, 1186, 1227, 1245, 1275, 1288, 1298, 1324, 1339, 1356, 1362, 1367, 1407, 1445, 1446, 1471, 1478, 1490, 1498, 1502, 1508, 1517, 1525, 1778, 2951, 2959, 2964, 3019, 3034, 3052, 3054, 3083, 3084, 3090, 3112, 3128, 3129, 3136, 3839
Zero-point energy: 143.9 kcal/mol
Entropy at 298.15 K (vibrations below 60 cm^-1 counted as 60): 432.2 J/(mol K)
Rotational constants (GHz): 1.421, 0.990, 0.706

26
CN(C)[C@H]1C[C@H](O)CCC1=O C8H15NO2
H -0.7968 -1.7033 -1.3607
C -2.0198 0.6566 -0.8211
H -2.3439 0.2312 -1.7738
C 0.3733 0.6765 -1.4735
C 1.3817 -0.8937 1.7772
C -0.7852 1.5402 -1.0385
H 2.6498 1.3520 1.5281
N 1.1409 0.1275 0.7700
H 1.7810 -0.4159 2.6697
H -0.3757 -2.1650 0.2743
C -0.5433 -1.3074 -0.3744
O 0.9416 0.8116 -2.5340
H 1.5261 -1.0419 -0.9621
H 0.4565 -1.3941 2.0521
H -0.5146 2.0231 -0.0976
H 2.1761 1.7192 -0.1313
H 2.1042 -1.6520 1.4396
O -2.8193 -1.3938 0.2209
C -1.7214 -0.4940 0.1303
H -1.4817 -0.0912 1.1195
H -3.5798 -0.9095 0.5481
C 2.3524 0.9123 0.5781
H -0.9620 2.2990 -1.7969
H 3.1849 0.3032 0.1966
C 0.7184 -0.4508 -0.5055
H -2.8437 1.2603 -0.4354

CN(C)[C@H]1C[C@@H](O)CCC1=O, C8H15NO2:

Harmonic vibrations (cm^-1): 90, 94, 146, 156, 215, 238, 253, 287, 354, 374, 410, 412, 432, 496, 521, 571, 656, 701, 751, 780, 817, 840, 906, 954, 981, 1006, 1016, 1062, 1066, 1087, 1116, 1122, 1141, 1182, 1195, 1224, 1254, 1267, 1292, 1302, 1336, 1356, 1368, 1374, 1380, 1388, 1445, 1472, 1476, 1479, 1488, 1499, 1499, 1505, 1516, 1523, 1776, 2971, 2974, 2977, 3037, 3048, 3053, 3068, 3092, 3099, 3104, 3108, 3129, 3135, 3149, 3613
Zero-point energy: 144.7 kcal/mol
Entropy at 298.15 K (vibrations below 60 cm^-1 counted as 60): 419.1 J/(mol K)
Rotational constants (GHz): 1.349, 1.183, 0.814

26
CN(C)[C@H]1C[C@@H](O)CCC1=O C8H15NO2
H -2.2793 -0.1917 -1.3006
H -0.5013 1.9713 0.0046
C 0.7695 0.8872 -2.0942
C -1.5383 0.3782 -1.8534
H 1.0961 -2.2510 2.0749
H 2.7269 -0.4142 1.3833
H 0.7317 0.4163 -3.0739
C 1.1906 0.8781 0.6865
H -0.4340 -1.5510 -0.4943
H -2.1606 0.1847 0.7480
C 1.7258 -0.5014 0.9683
C -0.6608 -1.2284 1.3931
H -1.3139 -1.6635 2.1506
H 0.5889 1.9641 -2.2119
O 1.7773 1.8957 0.9815
C -0.2164 0.9135 0.0958
O -0.7833 -2.0630 0.2526
H 1.7707 0.7540 -1.6889
H -1.8664 1.4245 -1.9220
C -1.1304 0.1967 1.1001
N -0.2243 0.2639 -1.2252
H -1.1181 0.7733 2.0281
H 0.7856 -0.7228 2.8983
H 1.7763 -1.0598 0.0311
H -1.4810 -0.0322 -2.8593
C 0.7688 -1.2229 1.9267